Electron affinities of radicals (calculated, isolated molecules, 298.15 K, from a machine-learned potential, ±0.5 kcal/mol)

radical              anion                 electron affinity (kcal/mol)
CON1CCOC([S])C1      CON1CCOC([S-])C1      54.2
[CH2]S(=O)CN         [CH2-]S(=O)CN         43.1
CS(=O)[CH]N          CS(=O)[CH-]N          26.2
[CH2]C(=O)OC=CB(O)O  [CH2-]C(=O)OC=CB(O)O  59.8
CC(=O)OC=CB([O])O    CC(=O)OC=CB([O-])O    75.8
[NH]NC(=O)NC(N)=O    [NH-]NC(=O)NC(N)=O    35.8
N[N]C(=O)NC(N)=O     N[N-]C(=O)NC(N)=O     50.1
NNC(=O)[N]C(N)=O     NNC(=O)[N-]C(N)=O     82.4
[NH]C(=O)NC(=O)NN    [NH-]C(=O)NC(=O)NN    80.5
COC1=CN=C[N]1        COc1cnc[n-]1          49.4
COC([CH]C(N)=O)OC    COC([CH-]C(N)=O)OC    43.0
COC(CC([NH])=O)OC    COC(CC([NH-])=O)OC    69.2
c1ccc(C2C[N]2)cc1    c1ccc(C2C[N-]2)cc1    29.5
[NH]CC1(F)CCCCC1     [NH-]CC1(F)CCCCC1     23.8
[CH2]S(=O)(=O)OCC=O  [CH2-]S(=O)(=O)OCC=O  63.4
CS(=O)(=O)O[CH]C=O   CS(=O)(=O)O[CH-]C=O   61.6
NC[CH]C(=O)CCO       NC[CH-]C(=O)CCO       54.8
NCCC(=O)[CH]CO       NCCC(=O)[CH-]CO       53.2
NCCC(=O)CC[O]        NCCC(=O)CC[O-]        59.1